Deprotonation enthalpy by substituent, computed (gas phase, 298.15 K, ±2 kJ/mol)

| substituent | molecule | product | deprotonation enthalpy (kJ/mol) |
| --- | --- | --- | --- |
| 4-cyanophenyl | C=CC(OC(=O)CCC#N)c1ccc(C#N)cc1 | C=CC(OC(=O)[CH-]CC#N)c1ccc(C#N)cc1 | 1453 |
| hydroxy | C=CC(O)OC(=O)CCC#N | C=CC(O)OC(=O)[CH-]CC#N | 1457 |
| cyclobutyl | C=CC(OC(=O)CCC#N)C1CCC1 | C=CC(OC(=O)[CH-]CC#N)C1CCC1 | 1483 |
| methoxymethyl | C=CC(COC)OC(=O)CCC#N | C=CC(COC)OC(=O)[CH-]CC#N | 1485 |
| H | C=CCOC(=O)CCC#N | C=CCOC(=O)[CH-]CC#N | 1491 |
| ethyl | C=CC(CC)OC(=O)CCC#N | C=CC(CC)OC(=O)[CH-]CC#N | 1494 |